## Enthalpies of isomers (calculated, isolated molecules, 298.15 K, machine-learned potential, ±0.2 kcal/mol)

### C6H10O2S

isomer: relative enthalpy (kcal/mol)
- C=C[C@@H](CO)S/C=C/O: 3.8
- C=C[C@@H](CO)S/C=C\O: 0.0

### C17H33NO2

- C[C@@H](O[C@@H]1COCC[C@H]1CCCC1CCCC1)N(C)C: 0.7
- C[C@@H](O[C@H]1COCC[C@H]1CCCC1CCCC1)N(C)C: 2.7
- C[C@@H](O[C@@H]1COCC[C@@H]1CCCC1CCCC1)N(C)C: 1.1
- C[C@@H](O[C@H]1COCC[C@@H]1CCCC1CCCC1)N(C)C: 0.0